Calculated positions (bohr), displacements from the relaxed shape (bohr), forces (hartree/bohr, ±0.00018) and work on the way back, half of force times distance (hartree), distorted molecules. Atoms in the order of the SMILES, hydrogens last

## C=C(CO/C=C/C(N)=O)C(N)=O

C1: at (4.428, 3.080, 1.074); moved by (-0.082, 0.005, 0.015); force (0.0305, 0.0205, 0.0037); work (0.0012)
C2: at (3.614, 1.256, -0.412); moved by (-0.011, 0.058, -0.042); force (-0.0048, -0.0103, 0.0011); work (0.0003)
C3: at (0.975, 0.281, -0.260); moved by (0.020, 0.017, -0.010); force (-0.0101, -0.0012, 0.0118); work (0.0002)
O4: at (-0.338, 1.582, 1.778); moved by (0.016, 0.006, 0.098); force (0.0080, -0.0058, -0.0151); work (0.0007)
C5: at (-2.771, 0.968, 2.093); moved by (0.008, 0.051, 0.075); force (0.0136, -0.0637, -0.0772); work (0.0045)
C6: at (-4.112, -0.792, 0.705); moved by (-0.003, 0.020, -0.032); force (0.0158, 0.0207, 0.0225); work (0.0002)
C7: at (-6.747, -1.252, 1.437); moved by (0.028, -0.047, -0.037); force (-0.0282, 0.0086, 0.0195); work (0.0010)
N8: at (-8.040, -3.064, 0.078); moved by (-0.021, -0.085, 0.005); force (0.0293, 0.0060, -0.0090); work (0.0006)
O9: at (-7.819, -0.132, 3.196); moved by (-0.016, -0.039, -0.012); force (0.0139, -0.0109, -0.0182); work (-0.0002)
C10: at (5.192, -0.078, -2.341); moved by (0.047, 0.042, 0.008); force (-0.0504, -0.0139, -0.0091); work (0.0015)
N11: at (7.680, 0.083, -2.171); moved by (-0.023, 0.005, 0.022); force (0.0366, -0.0076, -0.0098); work (0.0005)
O12: at (4.055, -1.318, -3.971); moved by (-0.044, -0.029, 0.067); force (0.0173, 0.0110, 0.0093); work (0.0002)
H13: at (6.390, 3.764, 0.843); moved by (-0.029, -0.003, -0.004); force (-0.0142, -0.0027, 0.0039); work (-0.0002)
H14: at (3.266, 4.019, 2.460); moved by (-0.047, 0.033, 0.025); force (-0.0013, -0.0021, -0.0010); work (0.0000)
H15: at (0.977, -1.760, 0.155); moved by (0.049, 0.007, 0.022); force (-0.0011, 0.0063, -0.0032); work (0.0000)
H16: at (0.029, 0.603, -2.066); moved by (-0.009, 0.040, 0.008); force (-0.0028, -0.0011, 0.0031); work (0.0000)
H17: at (-3.625, 1.973, 3.447); moved by (0.035, 0.003, -0.084); force (-0.0308, 0.0357, 0.0518); work (0.0027)
H18: at (-3.299, -1.921, -0.777); moved by (0.017, -0.011, 0.013); force (0.0032, 0.0005, -0.0017); work (0.0000)
H19: at (-7.219, -3.689, -1.558); moved by (0.051, -0.017, -0.038); force (-0.0149, 0.0022, 0.0133); work (0.0007)
H20: at (-9.895, -3.222, 0.422); moved by (-0.014, -0.052, 0.051); force (-0.0010, -0.0012, -0.0033); work (0.0000)
H21: at (8.692, -0.984, -3.422); moved by (-0.014, -0.012, -0.007); force (-0.0071, 0.0080, 0.0096); work (0.0000)
H22: at (8.528, 0.593, -0.552); moved by (0.000, 0.000, 0.018); force (-0.0018, 0.0010, -0.0018); work (0.0000)

Sum of the work: 0.0138 hartree. Energy above the relaxed shape: 0.0135 hartree

## CC(=O)[C@@H]1CC[C@H]1C(C)C

C1: at (1.717, 4.571, 4.164); moved by (0.066, -0.129, 0.135); force (-0.0643, 0.0481, -0.0627); work (0.0095)
C2: at (2.260, 2.778, 2.013); moved by (0.221, 0.073, -0.017); force (-0.4913, -0.0074, 0.3274); work (0.0573)
O3: at (3.796, 2.769, 0.863); moved by (-0.158, 0.166, 0.085); force (0.4567, -0.0044, -0.3370); work (0.0508)
C4: at (-0.095, 0.914, 1.800); moved by (-0.039, 0.108, 0.051); force (0.0383, 0.0210, -0.0511); work (0.0009)
C5: at (-0.157, -1.026, 3.627); moved by (-0.024, 0.281, -0.168); force (-0.0212, -0.0891, 0.1557); work (0.0253)
C6: at (-0.820, -3.106, 1.732); moved by (0.009, 0.084, 0.053); force (0.0348, -0.0380, 0.0169); work (0.0010)
C7: at (0.069, -1.250, -0.163); moved by (-0.093, 0.016, 0.118); force (0.0777, 0.0395, -0.0654); work (0.0072)
C8: at (-1.167, -0.840, -2.650); moved by (0.103, 0.099, 0.089); force (-0.0807, -0.0417, -0.0409); work (0.0080)
C9: at (-1.087, -3.269, -4.216); moved by (0.004, 0.065, 0.110); force (-0.0532, -0.0171, -0.0156); work (0.0015)
C10: at (-0.496, 1.275, -4.484); moved by (-0.203, -0.067, -0.283); force (0.2103, 0.0169, 0.2480); work (0.0570)
H11: at (0.124, 6.135, 3.490); moved by (-0.028, 0.154, 0.062); force (0.0289, -0.0457, 0.0056); work (0.0037)
H12: at (0.806, 3.766, 5.693); moved by (-0.235, -0.068, -0.101); force (-0.0004, -0.0141, 0.0402); work (0.0015)
H13: at (3.166, 5.832, 4.119); moved by (-0.220, 0.074, -0.198); force (0.0530, 0.0297, 0.0312); work (0.0078)
H14: at (-1.884, 1.766, 1.714); moved by (-0.004, -0.009, 0.053); force (-0.0219, 0.0239, -0.0073); work (0.0003)
H15: at (1.651, -1.589, 4.542); moved by (-0.101, 0.080, 0.004); force (-0.0017, 0.0110, -0.0127); work (-0.0005)
H16: at (-1.457, -1.057, 5.729); moved by (-0.008, 0.015, 0.374); force (0.0274, 0.0117, -0.0633); work (0.0119)
H17: at (-2.729, -3.550, 1.541); moved by (0.144, -0.139, 0.020); force (-0.0364, -0.0014, -0.0014); work (0.0025)
H18: at (0.199, -5.009, 1.921); moved by (0.152, 0.040, 0.182); force (-0.0107, 0.0296, -0.0034); work (0.0005)
H19: at (2.283, -1.541, -0.881); moved by (0.118, 0.047, -0.210); force (-0.0475, 0.0051, 0.0299); work (0.0058)
H20: at (-3.319, -0.740, -2.486); moved by (-0.057, -0.124, -0.218); force (0.0200, 0.0097, 0.0150); work (0.0028)
H21: at (-1.823, -5.043, -3.419); moved by (-0.032, -0.070, -0.125); force (-0.0052, 0.0103, 0.0141); work (0.0012)
H22: at (-2.231, -3.177, -6.035); moved by (-0.046, -0.018, 0.028); force (0.0170, 0.0080, 0.0196); work (0.0002)
H23: at (0.712, -3.807, -4.650); moved by (-0.159, -0.108, 0.198); force (0.0567, -0.0070, -0.0191); work (0.0060)
H24: at (1.815, 1.158, -4.479); moved by (0.112, 0.057, 0.178); force (-0.0539, -0.0038, -0.0333); work (0.0061)
H25: at (-0.271, 2.980, -3.016); moved by (0.201, -0.098, 0.090); force (-0.0242, -0.0173, -0.0402); work (0.0034)
H26: at (-1.620, 1.432, -5.785); moved by (-0.286, -0.158, 0.175); force (-0.1079, 0.0224, -0.1505); work (-0.0005)

Sum of the work: 0.2713 hartree. Energy above the relaxed shape: 0.2550 hartree

## CO/C(C[SiH3])=N/Cc1ccc(C#N)cc1

C1: at (4.443, -5.129, -3.091); moved by (0.101, 0.020, 0.031); force (-0.1061, -0.0533, -0.0308); work (0.0064)
O2: at (2.403, -3.570, -4.343); moved by (-0.028, -0.026, -0.207); force (0.0321, 0.0373, 0.0527); work (0.0064)
C3: at (2.254, -1.255, -2.986); moved by (0.066, 0.011, 0.034); force (-0.0322, 0.0095, -0.0030); work (0.0011)
C4: at (-0.077, 0.389, -4.087); moved by (-0.153, 0.209, 0.126); force (0.0199, -0.0649, -0.0400); work (0.0108)
Si5: at (-3.443, -0.852, -3.299); moved by (-0.305, 0.208, -0.014); force (0.1658, -0.1328, 0.0564); work (0.0395)
N6: at (3.672, -0.702, -1.050); moved by (0.054, -0.038, 0.138); force (-0.0152, 0.0097, -0.0339); work (0.0029)
C7: at (3.335, 1.919, 0.138); moved by (0.058, 0.119, 0.149); force (-0.0573, -0.1030, 0.0195); work (0.0063)
C8: at (0.807, 1.845, 1.735); moved by (-0.203, -0.025, 0.020); force (0.0662, 0.2213, -0.1576); work (0.0111)
C9: at (0.540, 0.146, 3.253); moved by (-0.070, 0.224, -0.198); force (-0.0300, -0.2478, 0.1911); work (0.0456)
C10: at (-1.492, -0.195, 5.037); moved by (-0.005, -0.128, 0.023); force (-0.0101, 0.0363, -0.0302); work (0.0026)
C11: at (-3.355, 1.885, 4.642); moved by (-0.126, -0.029, -0.212); force (0.0148, -0.0888, 0.0959); work (0.0098)
C12: at (-5.304, 1.923, 6.488); moved by (0.111, -0.004, 0.033); force (-0.1722, 0.0061, 0.1037); work (0.0079)
N13: at (-7.277, 2.040, 7.895); moved by (-0.095, 0.093, 0.147); force (0.1483, -0.0095, -0.1007); work (0.0149)
C14: at (-3.024, 3.984, 3.352); moved by (-0.181, 0.108, 0.210); force (0.0912, 0.0445, -0.1263); work (0.0191)
C15: at (-0.738, 4.089, 1.584); moved by (-0.008, 0.249, -0.003); force (-0.0624, -0.1454, 0.1439); work (0.0181)
H16: at (4.163, -6.972, -4.188); moved by (-0.109, -0.114, 0.065); force (0.0173, 0.0268, 0.0172); work (0.0019)
H17: at (3.795, -5.397, -1.170); moved by (-0.166, 0.170, -0.023); force (0.0066, -0.0018, 0.0039); work (0.0007)
H18: at (6.117, -4.244, -3.193); moved by (-0.069, 0.011, 0.069); force (0.0599, 0.0268, -0.0068); work (0.0022)
H19: at (0.230, 2.317, -3.676); moved by (0.046, 0.142, 0.053); force (0.0008, 0.0213, 0.0003); work (-0.0015)
H20: at (0.011, -0.038, -6.281); moved by (-0.215, -0.039, -0.020); force (0.0018, 0.0171, 0.0405); work (0.0009)
H21: at (-5.116, 0.349, -4.233); moved by (-0.054, -0.297, 0.136); force (-0.1380, 0.1059, -0.0778); work (0.0173)
H22: at (-3.572, -3.652, -4.387); moved by (-0.081, -0.030, -0.077); force (0.0008, 0.0294, 0.0114); work (0.0009)
H23: at (-3.502, -0.975, -0.600); moved by (-0.101, 0.138, -0.088); force (-0.0081, -0.0007, 0.0183); work (0.0004)
H24: at (5.003, 2.276, 1.080); moved by (0.027, 0.091, -0.008); force (0.0289, 0.0058, 0.0319); work (-0.0005)
H25: at (3.083, 3.253, -1.142); moved by (-0.033, -0.064, 0.265); force (-0.0081, 0.0602, -0.0660); work (0.0105)
H26: at (1.845, -1.625, 3.308); moved by (-0.100, -0.003, -0.232); force (-0.0140, 0.0390, -0.0062); work (-0.0014)
H27: at (-1.657, -1.861, 6.524); moved by (0.144, -0.284, 0.174); force (0.0003, 0.0438, -0.0387); work (0.0096)
H28: at (-4.367, 5.361, 2.803); moved by (-0.171, -0.041, -0.225); force (-0.0184, 0.0114, 0.0169); work (0.0006)
H29: at (-0.546, 5.383, 0.352); moved by (-0.106, 0.023, 0.105); force (0.0173, 0.0957, -0.0856); work (0.0043)

Sum of the work: 0.2484 hartree. Energy above the relaxed shape: 0.2389 hartree